## Bonds broken and formed, computed (isolated molecules, 298.15 K, bond dissociation enthalpies in kJ/mol, ±2 kJ/mol)

CC(C)(C)C1CCCC(C(C)(C)C)N1 + ClCl (chlorine) → CC(C)(C)C1CCCC(Cl)(C(C)(C)C)N1 + Cl (hydrogen chloride); broken C-H in CC(C)(C)C1CCCC(C(C)(C)C)N1 381.5, Cl-Cl in ClCl (chlorine) 242.0; formed C-Cl in CC(C)(C)C1CCCC(Cl)(C(C)(C)C)N1 347.1, H-Cl in Cl (hydrogen chloride) 431.1; ΔH 623.5 - 778.2 = -154.7 kJ/mol

O=C=Cc1ccncc1 + S (hydrogen sulfide) → O=C=CS + c1ccncc1 (pyridine); broken C-C in O=C=Cc1ccncc1 453.2, S-H in S (hydrogen sulfide) 380.5; formed C-S in O=C=CS 323.0, C-H in c1ccncc1 (pyridine) 468.2; ΔH 833.7 - 791.2 = 42.5 kJ/mol

CC(=O)Oc1cc2ccccc2[nH]1 + O (water) → CC(=O)Oc1cc2cccc(O)c2[nH]1 + [H][H] (hydrogen); broken C-H in CC(=O)Oc1cc2ccccc2[nH]1 475.7, O-H in O (water) 496.4; formed C-O in CC(=O)Oc1cc2cccc(O)c2[nH]1 468.2, H-H in [H][H] (hydrogen) 435.4; ΔH 972.1 - 903.6 = 68.5 kJ/mol

C[Si](C)(C)C[Si](C)(CC=O)c1cccc(O)c1 + OO (hydrogen peroxide) → O (water) + C[Si](C)(C)C[Si](C)(CC(=O)O)c1cccc(O)c1; broken H-C in C[Si](C)(C)C[Si](C)(CC=O)c1cccc(O)c1 371.0, O-O in OO (hydrogen peroxide) 209.5; formed H-O in O (water) 496.4, C-O in C[Si](C)(C)C[Si](C)(CC(=O)O)c1cccc(O)c1 455.7; ΔH 580.5 - 952.1 = -371.6 kJ/mol

C1=CC(c2cccs2)CO1 + CCl (chloromethane) → Cc1cccs1 (2-methylthiophene) + ClC1C=COC1; broken C-C in C1=CC(c2cccs2)CO1 377.7, C-Cl in CCl (chloromethane) 349.7; formed C-C in Cc1cccs1 (2-methylthiophene) 453.0, C-Cl in ClC1C=COC1 286.0; ΔH 727.4 - 739.0 = -11.6 kJ/mol